Bonds broken and formed, computed (gas phase, 298.15 K, bond dissociation enthalpies in kcal/mol, from a machine-learned potential, ±0.5 kcal/mol)

NCc1cncc(S)c1 + CCl -> C + NC(Cl)c1cncc(S)c1
Broken: H-C in NCc1cncc(S)c1 79.8, C-Cl in CCl 83.6
Formed: H-C in C 104.7, C-Cl in NC(Cl)c1cncc(S)c1 67.8
ΔH = 163.4 - 172.5 = -9.1 kcal/mol